**Bond dissociation enthalpy by substituent (calculated, gas phase, 298.15 K, ±0.5 kcal/mol)**

substituent: molecule | product | bond dissociation enthalpy (kcal/mol)
- methylthio: CSCC(=O)OCC#N | CS[CH]C(=O)OCC#N + [H] | 85.2
- ethynyl: C#CCC(=O)OCC#N | C#C[CH]C(=O)OCC#N + [H] | 85.5
- methoxy: COCC(=O)OCC#N | CO[CH]C(=O)OCC#N + [H] | 87.2
- cyclopropyl: N#CCOC(=O)CC1CC1 | N#CCOC(=O)[CH]C1CC1 + [H] | 89.9
- carbamoyl: N#CCOC(=O)CC(N)=O | N#CCOC(=O)[CH]C(N)=O + [H] | 93.2
- fluoro: N#CCOC(=O)CF | N#CCOC(=O)[CH]F + [H] | 93.2
- sulfooxy: N#CCOC(=O)COS(=O)(=O)O | N#CCOC(=O)[CH]OS(=O)(=O)O + [H] | 93.6
- ethyl: CCCC(=O)OCC#N | CC[CH]C(=O)OCC#N + [H] | 94.0
- isopropyl: CC(C)CC(=O)OCC#N | CC(C)[CH]C(=O)OCC#N + [H] | 94.1
- hydroxymethyl: N#CCOC(=O)CCO | N#CCOC(=O)[CH]CO + [H] | 96.3
- H: CC(=O)OCC#N | [CH2]C(=O)OCC#N + [H] | 98.6
- trifluoromethyl: N#CCOC(=O)CC(F)(F)F | N#CCOC(=O)[CH]C(F)(F)F + [H] | 100.1